Proton affinities, computed (isolated molecules, 298.15 K, ±2 kJ/mol):

CC(=O)NCC(=O)C(=O)CS(C)(=O)=O

| ion formed | atom | proton affinity (kJ/mol) |
| --- | --- | --- |
| CC(=[OH+])NCC(=O)C(=O)CS(C)(=O)=O | O | 905 |
| CC(=O)NCC(=O)C(=O)CS(C)(=O)=[OH+] | O | 879 |

CC(=O)NCC(=O)C(=O)C[Si](C)(C)C

| ion formed | atom | proton affinity (kJ/mol) |
| --- | --- | --- |
| CC(=[OH+])NCC(=O)C(=O)C[Si](C)(C)C | O | 918 |

CC(=O)OCC(=O)C(=O)CB(O)O

| ion formed | atom | proton affinity (kJ/mol) |
| --- | --- | --- |
| CC(=O)OCC(=O)C(=[OH+])CB(O)O | O | 837 |
| CC(=[OH+])OCC(=O)C(=O)CB(O)O | O | 823 |
| CC(=O)OCC(=[OH+])C(=O)CB(O)O | O | 798 |
| CC(=O)[OH+]CC(=O)C(=O)CB(O)O | O | 771 |

CC(=O)OCC(=O)C(=O)CC(N)=O

| ion formed | atom | proton affinity (kJ/mol) |
| --- | --- | --- |
| CC(=O)OCC(=O)C(=O)CC(N)=[OH+] | O | 904 |

CC(C)(C)CC(=O)C(=O)CCO

| ion formed | atom | proton affinity (kJ/mol) |
| --- | --- | --- |
| CC(C)(C)CC(=[OH+])C(=O)CCO | O | 859 |
| CC(C)(C)CC(=O)C(=[OH+])CCO | O | 837 |

CC(C)(C)CC(=O)C(=O)COc1ccccc1

| ion formed | atom | proton affinity (kJ/mol) |
| --- | --- | --- |
| CC(C)(C)CC(=[OH+])C(=O)COc1ccccc1 | O | 840 |
| CC(C)(C)CC(=O)C(=[OH+])COc1ccccc1 | O | 817 |

CC(C)(C)CC(=O)C(=O)Cc1ccc(Cl)cc1

| ion formed | atom | proton affinity (kJ/mol) |
| --- | --- | --- |
| CC(C)(C)CC(=[OH+])C(=O)Cc1ccc(Cl)cc1 | O | 818 |
| CC(C)(C)CC(=O)C(=[OH+])Cc1ccc(Cl)cc1 | O | 818 |

CC(C)CC(=O)C(=O)CS

| ion formed | atom | proton affinity (kJ/mol) |
| --- | --- | --- |
| CC(C)CC(=[OH+])C(=O)CS | O | 816 |
| CC(C)CC(=O)C(=[OH+])CS | O | 814 |
| CC(C)CC(=O)C(=O)C[SH2+] | S | 788 |